# Calculated conformers (isolated molecules, atoms numbered as in the SMILES, hydrogens last, from a machine-learned potential, ±0.1 kcal/mol)

## C=CCC(C)(C)n1ncnn1

conformer	shape	ΔE (kcal/mol)
1	C1-C2-C3-C4 107°; C2-C3-C4-C5 -177°; C3-C4-N7-N8 -57°	0.00
2	C1-C2-C3-C4 -117°; C2-C3-C4-C5 -177°; C3-C4-N7-N8 141°	0.40
3	C1-C2-C3-C4 114°; C2-C3-C4-C5 -65°; C3-C4-N7-N8 -62°	0.70
4	C1-C2-C3-C4 -14°; C2-C3-C4-C5 -61°; C3-C4-N7-N8 -135°	2.69
5	C1-C2-C3-C4 1°; C2-C3-C4-C5 -64°; C3-C4-N7-N8 66°	4.29

## O=C(O[C@@H]1C[C@@H]2CCS[C@@H]2[C@H]([N+](=O)[O-])O1)C1CCNCC1

conformer	shape	ΔE (kcal/mol)
1	O1-C2-O3-C4 6°; C2-O3-C4-C5 -159°; C10-C11-N12-O13 103°; O1-C2-C16-C17 -6°	0.00
2	O1-C2-O3-C4 9°; C2-O3-C4-C5 -158°; C10-C11-N12-O13 -78°; O1-C2-C16-C17 5°	0.94
3	O1-C2-O3-C4 2°; C2-O3-C4-C5 -87°; C10-C11-N12-O13 103°; O1-C2-C16-C17 -7°	1.09
4	O1-C2-O3-C4 9°; C2-O3-C4-C5 -164°; C10-C11-N12-O13 59°; O1-C2-C16-C17 153°; O3 on C4 equatorial; C7 on C6 equatorial; S9 on C10 axial; N12 on C11 equatorial; C2 on C16 axial	1.62
5	O1-C2-O3-C4 1°; C2-O3-C4-C5 -79°; C10-C11-N12-O13 -28°; O1-C2-C16-C17 -133°	4.45

## O=C(O[C@@H]1C[C@@H]2CCS[C@H]2[C@@H]([N+](=O)[O-])O1)C1CCNCC1

conformer	shape	ΔE (kcal/mol)
1	O1-C2-O3-C4 4°; C2-O3-C4-C5 -156°; C10-C11-N12-O13 -99°; O1-C2-C16-C17 114°; O3 on C4 equatorial; C7 on C6 equatorial; S9 on C10 equatorial; N12 on C11 axial; C2 on C16 equatorial	0.00
2	O1-C2-O3-C4 4°; C2-O3-C4-C5 -85°; C10-C11-N12-O13 81°; O1-C2-C16-C17 12°; O3 on C4 equatorial; C7 on C6 equatorial; S9 on C10 equatorial; N12 on C11 axial; C2 on C16 equatorial	0.49
3	O1-C2-O3-C4 2°; C2-O3-C4-C5 -86°; C10-C11-N12-O13 -97°; O1-C2-C16-C17 -141°; O3 on C4 equatorial; C7 on C6 equatorial; S9 on C10 equatorial; N12 on C11 axial; C2 on C16 equatorial	1.80
4	O1-C2-O3-C4 -2°; C2-O3-C4-C5 62°; C10-C11-N12-O13 82°; O1-C2-C16-C17 8°; O3 on C4 equatorial; C7 on C6 equatorial; S9 on C10 equatorial; N12 on C11 axial; C2 on C16 equatorial	1.94
5	O1-C2-O3-C4 -6°; C2-O3-C4-C5 65°; C10-C11-N12-O13 82°; O1-C2-C16-C17 108°; O3 on C4 equatorial; C7 on C6 equatorial; S9 on C10 equatorial; N12 on C11 axial; C2 on C16 equatorial	2.48